Bond lengths and angles (computed, gas phase, atoms numbered as in the SMILES, hydrogens last):

Nc1cc(-c2ccccc2)ccn1

bond: length (Å)
- N1-C2: 1.382
- C2:C3: 1.402
- C3:C4: 1.386
- C4-C5: 1.478
- C5:C6: 1.397
- C6:C7: 1.389
- C7:C8: 1.391
- C8:C9: 1.391
- C9:C10: 1.389
- C4:C11: 1.401
- C11:C12: 1.383
- C12:N13: 1.338
- N13:C2: 1.332
- C10:C5: 1.397

angle: value (degrees)
- N1-C2-C3: 120.6
- N1-C2-N13: 116.2
- C3-C2-N13: 123.1
- C2-C3-C4: 119.2
- C3-C4-C5: 121.0
- C3-C4-C11: 117.8
- C5-C4-C11: 121.2
- C4-C5-C6: 120.7
- C4-C5-C10: 120.5
- C6-C5-C10: 118.8
- C5-C6-C7: 120.6
- C6-C7-C8: 120.2
- C7-C8-C9: 119.6
- C8-C9-C10: 120.2

COC(=O)/C=C/C=N/S(C)(=O)=O

bond: length (Å)
- C1-O2: 1.433
- O2-C3: 1.339
- C3=O4: 1.206
- C3-C5: 1.480
- C5=C6: 1.339
- C6-C7: 1.453
- C7=N8: 1.281
- N8-S9: 1.684
- S9-C10: 1.756
- S9=O11: 1.432
- S9=O12: 1.426

angle: value (degrees)
- C1-O2-C3: 114.3
- O2-C3-O4: 124.1
- O2-C3-C5: 112.9
- O4-C3-C5: 123.0
- C3-C5-C6: 124.1
- C5-C6-C7: 120.5
- C6-C7-N8: 120.2
- C7-N8-S9: 115.1
- N8-S9-C10: 99.4
- N8-S9-O11: 111.1
- N8-S9-O12: 106.4
- C10-S9-O11: 108.8
- C10-S9-O12: 109.2
- O11-S9-O12: 120.0

C1NC[C@H]2C[C@H]3OCN[C@H]3C[C@@H]2N1

bond: length (Å)
- C1-N2: 1.445
- N2-C3: 1.460
- C3-C4: 1.527
- C4-C5: 1.521
- C5-C6: 1.525
- C6-O7: 1.427
- O7-C8: 1.440
- C8-N9: 1.444
- N9-C10: 1.467
- C10-C11: 1.518
- C11-C12: 1.519
- C12-N13: 1.457
- N13-C1: 1.462
- C12-C4: 1.526
- C10-C6: 1.536

angle: value (degrees)
- N2-C1-N13: 111.8
- C1-N2-C3: 110.7
- N2-C3-C4: 113.6
- C3-C4-C5: 112.2
- C3-C4-C12: 109.6
- C5-C4-C12: 109.3
- C4-C5-C6: 112.2
- C5-C6-O7: 110.2
- C5-C6-C10: 113.0
- O7-C6-C10: 103.5
- C6-O7-C8: 107.8
- O7-C8-N9: 108.4
- C8-N9-C10: 102.0
- N9-C10-C11: 114.7